Proton affinities, computed (gas phase, 298.15 K, ±0.02 eV)

COc1cccc(C=CCC=O)c1:

ion formed: atom, proton affinity (eV)
- COc1cccc(C=CCC=[OH+])c1: O, 8.543
- C[OH+]c1cccc(C=CCC=O)c1: O, 8.410

C=CC(C)CN(C)C:

- C=CC(C)C[NH+](C)C: N, 10.151

N#CC(Cl)Cc1ccco1:

- [NH+]#CC(Cl)Cc1ccco1: N, 8.086

COC(O)C(=O)OCCN:

- COC(O)C(=O)OCC[NH3+]: N, 9.698

CN(C)CC=C=O:

- C[NH+](C)CC=C=O: N, 9.821

CC(=O)NCOC(=O)c1cccc(C(C)=O)c1:

- CC(=O)c1cccc(C(=O)OCNC(C)=[OH+])c1: O, 9.468
- CC(=O)NCOC(=O)c1cccc(C(C)=[OH+])c1: O, 9.125
- CC(=O)NCOC(=[OH+])c1cccc(C(C)=O)c1: O, 8.859

CC(=O)OC(CP(C)C)[N+](=O)[O-]:

- CC(=O)OC(C[PH+](C)C)[N+](=O)[O-]: P, 9.779
- CC(=[OH+])OC(CP(C)C)[N+](=O)[O-]: O, 8.332

[N-]=[N+]=Nc1cccc(CC=O)c1:

- [N-]=[N+]=Nc1cccc(CC=[OH+])c1: O, 8.398